**Binding of pairs of molecules, calculated (isolated molecules, best geometry found, against the relaxed molecules far apart, ±0.4 kJ/mol)**

pair: energy gained on contact (kJ/mol); closest contact
O=C=O with FF: 3.2; C···F 2.98 Å
C=CCS with CF: 11.1; H···F 2.51 Å
C=C(C)[SiH2]C with C#N: 12.8; C···H 2.57 Å
C/N=C/P(C)C with CBr: 17.6; N···H 2.51 Å
F/C=C/C1CC1 with CC(=O)O: 22.3; F···H 1.91 Å
CC[C@@H](N)Br with C=O: 24.2; H···O 2.07 Å
C[C@@H](O)P(C)C with OC=O: 39.0; O···H 1.76 Å
[Br-] with OO: 85.2; Br···H 2.34 Å